# Geometry (calculated, gas phase, Å, at the energy minimum)

## NS(=O)(=O)CC/C(=N/O)c1onnc1F, C5H7FN4O4S

22
NS(=O)(=O)CC/C(=N/O)c1onnc1F C5H7FN4O4S
H -0.345 -2.143 2.979
N 0.516 -1.000 1.799
N -2.163 2.625 0.789
H 0.403 1.346 -1.379
C 0.344 0.067 1.112
H -0.216 -2.197 -0.875
H 2.147 1.207 -1.625
N -0.343 -1.367 -1.436
O 0.911 -0.489 -3.385
S 1.093 -0.796 -2.004
C -0.916 0.802 1.039
C 1.524 0.596 0.351
H -1.002 -1.497 -2.191
O -0.840 2.139 0.901
C -2.239 0.497 0.993
F -2.847 -0.658 1.022
O -0.631 -1.365 2.495
H 1.779 1.582 0.744
H 2.365 -0.071 0.529
C 1.282 0.747 -1.148
O 2.130 -1.667 -1.552
N -2.952 1.643 0.843

Rotational constants (GHz): 0.869, 0.387, 0.356

## NS(=O)(=O)CC/C(=N\O)c1onnc1F, C5H7FN4O4S

22
NS(=O)(=O)CC/C(=N\O)c1onnc1F C5H7FN4O4S
S -0.085 2.109 0.264
C -0.921 -1.453 -0.078
H 2.082 1.830 -0.529
H -1.455 1.651 -1.436
O 2.258 -1.409 1.486
C 1.422 1.199 0.063
C 1.235 -0.164 -0.602
N -2.840 -1.316 -1.194
H 2.487 -1.948 2.248
H 0.748 -0.037 -1.566
F -1.833 -2.991 1.547
H 2.225 -0.583 -0.772
H 1.829 1.101 1.069
N -3.028 -2.104 -0.227
C -1.886 -2.226 0.490
N -0.644 2.232 -1.275
N 0.939 -1.777 1.247
O -0.983 1.281 1.007
H -0.780 3.197 -1.536
O 0.258 3.423 0.700
O -1.489 -0.870 -1.143
C 0.464 -1.145 0.235

Rotational constants (GHz): 0.796, 0.440, 0.336

## NS(=O)(=O)CC[C@]1(Sc2nnco2)CS[C@H](F)C1, C8H12FN3O3S3

30
NS(=O)(=O)CC[C@]1(Sc2nnco2)CS[C@H](F)C1 C8H12FN3O3S3
S 1.433 -3.456 -0.226
C 1.117 -0.818 0.189
F -0.746 -3.090 1.221
C 0.934 1.843 0.877
H -0.843 0.043 0.305
H 0.374 1.059 -1.745
H -3.226 1.668 -0.787
H 1.827 -1.609 -1.726
N -0.426 3.497 1.116
C 1.964 -1.770 -0.660
H -1.978 2.713 -1.221
O -2.786 -0.368 -2.120
N 0.476 2.875 0.247
O 0.397 1.714 2.126
C -0.268 -0.549 -0.409
H 0.279 -1.029 2.204
H 0.946 -3.617 2.120
N -2.248 1.759 -1.022
C -0.253 0.168 -1.749
H -0.789 -1.501 -0.510
S 2.125 0.721 0.303
S -1.864 0.718 -2.236
C -0.436 2.775 2.180
H 0.062 -0.475 -2.570
H -1.017 2.920 3.072
O -1.701 1.418 -3.469
H 3.023 -1.662 -0.424
C 0.632 -2.957 1.315
H 1.983 -1.479 2.044
C 1.010 -1.508 1.554

Rotational constants (GHz): 0.387, 0.275, 0.201

## NS(=O)(=O)CC[C@]1(Sc2nnco2)CS[C@@H](F)C1, C8H12FN3O3S3

30
NS(=O)(=O)CC[C@]1(Sc2nnco2)CS[C@@H](F)C1 C8H12FN3O3S3
H 2.958 -2.475 1.987
N -1.511 1.554 3.019
C 2.681 -1.530 1.526
O 0.103 2.781 2.139
N -0.805 0.764 2.093
H 2.459 -0.009 -1.647
H 0.599 -1.208 1.993
H -0.439 -1.738 -0.950
F 2.979 -0.546 2.456
C 1.218 -1.471 1.138
H 0.144 -0.177 -2.773
S 3.637 -1.298 0.011
C -0.943 2.703 3.002
H -3.703 -0.016 -1.034
C 1.043 -0.506 -0.037
H -1.098 -0.430 0.026
C -0.326 -0.681 -0.700
O -2.220 0.834 -3.772
H 0.918 -2.462 0.788
N -3.075 0.657 -1.446
S 1.357 1.243 0.436
H -3.544 1.488 -1.775
H -0.350 1.210 -1.785
C 2.193 -0.839 -0.994
O -2.454 -1.403 -2.691
H -1.191 3.578 3.572
H 1.898 -1.686 -1.614
C -0.509 0.147 -1.960
C 0.121 1.529 1.614
S -2.142 -0.010 -2.623

Rotational constants (GHz): 0.400, 0.239, 0.170

## NS(=O)(=O)CCCOc1nnno1, C4H8N4O4S

21
NS(=O)(=O)CCCOc1nnno1 C4H8N4O4S
H 0.151 -0.896 0.873
H 2.128 0.249 1.862
H 1.015 -0.650 -1.454
C 1.372 0.801 1.309
N -2.881 -2.368 -1.834
H -1.466 1.640 1.339
O 3.421 1.282 -0.229
H -0.843 1.220 -0.268
H -0.212 -0.120 2.406
O 1.154 1.908 -1.022
O -2.264 -0.039 0.563
O -3.256 -1.615 -0.665
H 1.314 1.814 1.709
N -1.241 -1.024 -1.317
H 2.716 -0.767 -1.455
C -1.107 0.831 0.710
S 2.026 1.005 -0.334
N -1.737 -1.990 -2.153
N 1.884 -0.502 -0.950
C -2.207 -0.850 -0.452
C 0.034 0.070 1.361

Rotational constants (GHz): 1.585, 0.404, 0.354

## NS(=O)(=O)CCO[C@H]1COC[C@@H]1S, C6H13NO4S2

26
NS(=O)(=O)CCO[C@H]1COC[C@@H]1S C6H13NO4S2
C 1.256 0.775 -2.022
H 0.013 2.253 2.830
C 0.304 -1.109 -3.010
O 0.733 0.186 0.322
H 2.281 0.712 -1.648
O -1.719 0.536 3.928
H -0.713 -0.910 -3.362
S -1.267 0.337 2.588
H -2.009 -1.518 -1.089
C 0.551 1.468 0.902
H -1.219 -1.766 3.205
H 1.011 1.818 -2.222
H 1.458 2.070 0.792
H -0.782 -1.593 1.573
H 1.241 -1.791 -1.192
H -0.700 0.534 -1.101
O -2.119 0.645 1.478
N -0.743 -1.207 2.511
S -1.003 -2.373 -0.860
H 1.014 0.787 2.916
H 0.707 -1.955 -3.561
O 1.136 0.027 -3.232
C 0.308 -1.319 -1.506
C 0.311 0.117 -1.015
C 0.223 1.290 2.365
H -0.276 1.985 0.411

Rotational constants (GHz): 1.174, 0.382, 0.315